Conformers (computed, gas phase, atoms numbered as in the SMILES, hydrogens last, ±0.1 kcal/mol):

CP(C)N(OC(F)(F)F)C(=O)O

conformer	shape	energy above the lowest (kcal/mol)
1	C1-P2-N4-O5 116°; P2-N4-O5-C6 100°; N4-O5-C6-F7 -61°; P2-N4-C10-O11 -22°; N4-C10-O12-H19 178°	0.00
2	C1-P2-N4-O5 46°; P2-N4-O5-C6 123°; N4-O5-C6-F7 178°; P2-N4-C10-O11 144°; N4-C10-O12-H19 -178°	0.68
3	C1-P2-N4-O5 -114°; P2-N4-O5-C6 -100°; N4-O5-C6-F7 179°; P2-N4-C10-O11 31°; N4-C10-O12-H19 5°; hydrogen bond O12-H···O5 1.98 Å	1.36
4	C1-P2-N4-O5 44°; P2-N4-O5-C6 122°; N4-O5-C6-F7 56°; P2-N4-C10-O11 146°; N4-C10-O12-H19 6°	1.99
5	C1-P2-N4-O5 5°; P2-N4-O5-C6 108°; N4-O5-C6-F7 -68°; P2-N4-C10-O11 -25°; N4-C10-O12-H19 177°	2.29

CP(C)N(Oc1ccccc1)C(=O)O

conformer	shape	energy above the lowest (kcal/mol)
1	C1-P2-N4-O5 51°; P2-N4-O5-C6 111°; N4-O5-C6-C7 5°; P2-N4-C12-O13 -16°; N4-C12-O14-H26 178°	0.00
2	C1-P2-N4-O5 -119°; P2-N4-O5-C6 -94°; N4-O5-C6-C7 173°; P2-N4-C12-O13 7°; N4-C12-O14-H26 -178°	0.59
3	C1-P2-N4-O5 -115°; P2-N4-O5-C6 -88°; N4-O5-C6-C7 -19°; P2-N4-C12-O13 20°; N4-C12-O14-H26 5°	0.66
4	C1-P2-N4-O5 46°; P2-N4-O5-C6 112°; N4-O5-C6-C7 -173°; P2-N4-C12-O13 165°; N4-C12-O14-H26 4°	1.29

CS(=O)(=O)N(C(=O)O)[N+](=O)[O-]

conformer	shape	energy above the lowest (kcal/mol)
1	C1-S2-N5-C6 69°; S2-N5-C6-O7 -148°; N5-C6-O8-H15 2°; S2-N5-N9-O10 45°; hydrogen bond O8-H···O3 1.78 Å	0.00
2	C1-S2-N5-C6 -56°; S2-N5-C6-O7 -11°; N5-C6-O8-H15 -180°; S2-N5-N9-O10 -68°	1.46
3	C1-S2-N5-C6 60°; S2-N5-C6-O7 -163°; N5-C6-O8-H15 177°; S2-N5-N9-O10 -115°	1.98
4	C1-S2-N5-C6 74°; S2-N5-C6-O7 -18°; N5-C6-O8-H15 -1°; S2-N5-N9-O10 32°; hydrogen bond O8-H···O11 1.79 Å	2.08

CS(=O)(=O)N(C(=O)O)c1ccc(C(F)(F)F)cc1

conformer	shape	energy above the lowest (kcal/mol)
1	C1-S2-N5-C6 90°; S2-N5-C6-O7 -167°; N5-C6-O8-H22 4°; S2-N5-C9-C10 -78°; C11-C12-C13-F14 -148°; hydrogen bond O8-H···O4 1.70 Å	0.00
2	C1-S2-N5-C6 -65°; S2-N5-C6-O7 12°; N5-C6-O8-H22 -179°; S2-N5-C9-C10 -112°; C11-C12-C13-F14 -66°	0.53
3	C1-S2-N5-C6 65°; S2-N5-C6-O7 -12°; N5-C6-O8-H22 179°; S2-N5-C9-C10 111°; C11-C12-C13-F14 146°	0.54
4	C1-S2-N5-C6 73°; S2-N5-C6-O7 170°; N5-C6-O8-H22 177°; S2-N5-C9-C10 110°; C11-C12-C13-F14 151°	1.60

CS(=O)(=O)N(C(=O)O)c1ccc(N)cc1

conformer	shape	energy above the lowest (kcal/mol)
1	C1-S2-N5-C6 95°; S2-N5-C6-O7 -168°; N5-C6-O8-H19 3°; S2-N5-C9-C10 101°; C11-C12-N13-H22 27°; hydrogen bond O8-H···O4 1.68 Å	0.00
2	C1-S2-N5-C6 65°; S2-N5-C6-O7 -12°; N5-C6-O8-H19 179°; S2-N5-C9-C10 103°; C11-C12-N13-H22 -26°	0.93
3	C1-S2-N5-C6 65°; S2-N5-C6-O7 -13°; N5-C6-O8-H19 179°; S2-N5-C9-C10 105°; C11-C12-N13-H22 157°	1.09
4	C1-S2-N5-C6 64°; S2-N5-C6-O7 -13°; N5-C6-O8-H19 179°; S2-N5-C9-C10 -79°; C11-C12-N13-H22 -26°	1.11
5	C1-S2-N5-C6 74°; S2-N5-C6-O7 170°; N5-C6-O8-H19 177°; S2-N5-C9-C10 104°; C11-C12-N13-H22 -157°	2.33

CS(=O)(=O)N(CC(=O)O)C(=O)O

conformer	shape	energy above the lowest (kcal/mol)
1	C1-S2-N5-C6 -107°; S2-N5-C6-C7 89°; N5-C6-C7-O8 -5°; C6-C7-O9-H18 179°; S2-N5-C10-O11 -179°	0.00
2	C1-S2-N5-C6 110°; S2-N5-C6-C7 -90°; N5-C6-C7-O8 4°; C6-C7-O9-H18 -179°; S2-N5-C10-O11 -1°	0.20
3	C1-S2-N5-C6 -92°; S2-N5-C6-C7 106°; N5-C6-C7-O8 156°; C6-C7-O9-H18 179°; S2-N5-C10-O11 -165°; hydrogen bond O12-H···O4 1.75 Å	1.58
4	C1-S2-N5-C6 -75°; S2-N5-C6-C7 95°; N5-C6-C7-O8 -107°; C6-C7-O9-H18 -4°; S2-N5-C10-O11 -170°; hydrogen bond O9-H···O11 1.79 Å; hydrogen bond O12-H···O3 1.68 Å	1.74
5	C1-S2-N5-C6 110°; S2-N5-C6-C7 -105°; N5-C6-C7-O8 -164°; C6-C7-O9-H18 179°; S2-N5-C10-O11 -180°	2.46